Distorted molecules, computed positions (Å) and forces (kcal/mol/Å, ±0.2). Atoms in the order of the SMILES, hydrogens last

## C=C[C@@H](OC(=O)CC(C)C)P(C)C

Energy above the relaxed shape: 8.7 kcal/mol

atom	x (Å)	y (Å)	z (Å)	Fx (kcal/mol/Å)	Fy (kcal/mol/Å)	Fz (kcal/mol/Å)
C1	1.748	2.074	-1.370	-1.2	-0.6	3.7
C2	1.165	1.283	-2.267	-36.2	-11.3	140.9
C3	0.119	0.259	-1.971	-0.2	0.8	2.6
O4	-0.116	0.210	-0.554	-0.4	-0.4	-0.2
C5	-0.084	-1.006	0.029	-0.3	0.7	0.8
O6	0.119	-2.035	-0.562	0.2	-0.8	-0.4
C7	-0.307	-0.909	1.514	0.1	0.2	-0.1
C8	0.935	-1.366	2.285	0.2	-0.2	-0.2
C9	0.647	-1.362	3.778	-0.3	-0.2	0.8
C10	2.134	-0.484	1.959	0.1	0.3	-0.2
P11	-1.436	0.627	-2.931	0.0	0.0	0.3
C12	-2.534	-0.650	-2.207	0.0	0.3	-0.4
C13	-2.021	2.100	-2.008	-0.4	0.3	0.0
H14	1.498	2.015	-0.321	0.4	0.5	0.0
H15	2.494	2.793	-1.676	0.1	0.1	-0.3
H16	1.396	1.352	-3.190	37.4	11.3	-147.2
H17	0.454	-0.727	-2.299	0.1	-0.4	-0.1
H18	-0.563	0.115	1.783	0.1	-0.2	0.0
H19	-1.148	-1.558	1.761	0.0	0.0	-0.1
H20	1.157	-2.387	1.967	-0.1	-0.1	0.0
H21	0.418	-0.351	4.122	0.1	0.0	-0.1
H22	-0.203	-2.000	4.022	0.2	0.0	-0.2
H23	1.510	-1.717	4.341	-0.1	0.1	-0.2
H24	3.014	-0.809	2.513	0.1	-0.2	0.1
H25	2.380	-0.509	0.897	-0.1	0.1	0.1
H26	1.929	0.553	2.234	0.0	0.1	0.0
H27	-2.592	-0.572	-1.121	0.0	-0.1	0.0
H28	-2.174	-1.641	-2.476	0.0	-0.2	0.0
H29	-3.534	-0.523	-2.621	0.0	-0.1	0.1
H30	-3.021	2.354	-2.359	0.5	-0.1	0.2
H31	-2.052	1.917	-0.934	0.0	0.0	-0.2
H32	-1.365	2.945	-2.209	-0.1	-0.1	0.0

Bond to hydrogen, length, relaxed length, force on H away from its neighbour:
C1–H14 1.080 1.080 -0.1
C1–H15 1.080 1.080 0.2
C2–H16 0.954 1.083 152.3
C3–H17 1.092 1.092 0.4
C7–H18 1.089 1.089 -0.2
C7–H19 1.091 1.091 0.0
C8–H20 1.092 1.092 0.1
C9–H21 1.092 1.092 -0.1
C9–H22 1.090 1.090 -0.2
C9–H23 1.090 1.090 -0.2
C10–H24 1.089 1.089 0.2
C10–H25 1.090 1.090 -0.1
C10–H26 1.092 1.092 0.1
C12–H27 1.090 1.090 0.0
C12–H28 1.088 1.088 0.2
C12–H29 1.090 1.090 0.0
C13–H30 1.090 1.090 -0.5
C13–H31 1.090 1.090 -0.2
C13–H32 1.088 1.088 -0.1

## C=C/C=C/[C@@H]1C[C@@H]1CCl

Energy above the relaxed shape: 244.5 kcal/mol

atom	x (Å)	y (Å)	z (Å)	Fx (kcal/mol/Å)	Fy (kcal/mol/Å)	Fz (kcal/mol/Å)
C1	1.667	2.429	1.766	174.2	270.6	40.6
C2	0.723	1.653	1.922	326.7	-98.4	-581.9
C3	0.955	0.566	0.842	-141.1	-48.3	80.6
C4	0.058	-0.459	0.844	-91.1	-29.2	81.2
C5	-0.358	-1.658	-0.012	118.4	210.2	-55.2
C6	0.470	-1.686	-1.317	-62.3	225.0	48.8
C7	-1.063	-1.482	-1.223	16.9	85.6	-35.1
C8	-1.722	-0.125	-1.455	-38.8	-53.8	-98.8
Cl9	-3.319	-0.164	-0.556	22.1	9.2	-9.8
H10	1.745	3.436	2.613	-5.5	-66.9	-49.6
H11	2.524	2.749	0.989	-55.8	-42.9	32.1
H12	0.292	1.594	2.565	-374.9	-56.4	521.4
H13	1.632	0.556	0.094	56.3	18.7	-46.0
H14	-0.901	-0.533	1.900	69.5	17.8	-68.1
H15	-0.388	-2.505	0.324	-13.3	-201.8	108.4
H16	1.100	-0.547	-1.633	-48.1	-79.2	28.6
H17	0.900	-2.344	-1.842	62.0	-131.0	-75.5
H18	-1.656	-2.245	-1.500	-41.5	-60.2	-23.1
H19	-1.066	0.645	-1.125	-2.2	22.2	-0.2
H20	-2.078	-0.101	-2.852	28.5	8.9	101.7

Bond to hydrogen, length, relaxed length, force on H away from its neighbour:
C1–H10 1.318 1.080 -83.3
C1–H11 1.200 1.082 -72.1
C2–H12 0.776 1.085 644.3
C3–H13 1.009 1.085 71.7
C4–H14 1.428 1.085 -97.9
C5–H15 0.912 1.083 227.9
C6–H16 1.339 1.080 -96.7
C6–H17 0.945 1.079 161.3
C7–H18 1.005 1.080 76.5
C8–H19 1.064 1.085 14.6
C8–H20 1.442 1.086 -105.4

## COCC[C@@](O)(C#N)c1ccc(F)cc1

Energy above the relaxed shape: 216.5 kcal/mol

atom	x (Å)	y (Å)	z (Å)	Fx (kcal/mol/Å)	Fy (kcal/mol/Å)	Fz (kcal/mol/Å)
C1	-2.643	-3.137	1.593	22.6	-158.2	-232.9
O2	-2.005	-2.159	1.054	78.4	250.5	-13.5
C3	-1.503	-1.920	-0.262	-164.7	-117.7	-13.0
C4	-0.976	-0.721	-0.658	-4.3	205.3	118.0
C5	0.145	-0.117	0.296	-18.9	-112.8	93.5
O6	-0.270	0.174	1.655	-66.1	-77.5	6.1
C7	1.185	-1.219	0.430	96.0	-95.4	-10.4
N8	2.038	-2.098	0.405	-100.1	99.5	5.3
C9	0.777	1.068	0.019	107.2	130.8	-111.3
C10	0.488	2.306	0.592	166.7	20.0	-200.2
C11	1.103	3.535	-0.087	47.2	-321.2	-88.0
C12	2.046	3.521	-1.174	-154.7	-295.6	105.9
F13	2.652	4.520	-1.271	137.8	203.5	-66.7
C14	2.412	2.110	-1.672	50.1	121.1	-36.0
C15	1.848	1.064	-1.110	-58.6	-77.0	48.4
H16	-3.433	-3.379	0.814	-13.6	-5.7	42.3
H17	-2.813	-2.919	2.494	-44.1	21.1	161.6
H18	-1.872	-3.918	1.321	-27.9	-29.0	43.2
H19	-0.760	-2.571	-0.231	77.3	-84.4	-28.8
H20	-2.415	-2.248	-0.988	50.8	9.5	26.4
H21	-1.579	0.247	-0.623	-17.3	-33.6	6.5
H22	-0.514	-0.414	-1.468	45.1	-20.3	-119.7
H23	-0.913	-0.606	1.880	33.6	44.7	-6.5
H24	-0.231	2.458	1.158	-142.1	25.9	129.8
H25	1.003	4.394	0.110	-52.3	269.3	95.1
H26	3.237	2.027	-2.472	-33.8	-0.5	31.1
H27	2.193	0.052	-1.485	-14.1	27.6	14.0

Bond to hydrogen, length, relaxed length, force on H away from its neighbour:
C1–H16 1.136 1.093 -18.3
C1–H17 0.942 1.085 167.3
C1–H18 1.131 1.092 -9.4
C3–H19 0.988 1.095 112.8
C3–H20 1.211 1.096 -56.7
C4–H21 1.141 1.091 -19.2
C4–H22 0.982 1.090 113.6
O6–H23 1.036 0.968 -55.9
C10–H24 0.928 1.079 193.6
C11–H25 0.887 1.080 287.8
C14–H26 1.152 1.080 -45.8
C15–H27 1.133 1.082 -33.6

## CC(=O)N[C@@H]1C[C@@H]1C(N)=O

Energy above the relaxed shape: 28.5 kcal/mol

atom	x (Å)	y (Å)	z (Å)	Fx (kcal/mol/Å)	Fy (kcal/mol/Å)	Fz (kcal/mol/Å)
C1	-0.513	-2.404	2.018	0.5	0.1	-0.5
C2	0.456	-1.313	1.632	0.0	-1.9	1.0
O3	1.632	-1.349	1.952	-1.4	0.4	-0.3
N4	-0.091	-0.279	0.938	-1.8	-0.4	-1.1
C5	0.717	0.784	0.455	5.3	3.5	-4.3
C6	0.137	2.125	0.208	2.8	1.4	-0.2
C7	0.556	1.277	-0.979	-34.2	-12.5	10.7
C8	-0.665	0.636	-1.724	396.3	102.2	-172.5
N9	-0.242	0.440	-3.084	-41.9	-5.9	28.6
O10	-1.625	0.387	-1.304	-323.7	-84.0	135.4
H11	-1.471	-2.319	1.512	-0.2	-0.1	0.0
H12	-0.060	-3.365	1.791	-0.1	0.1	-0.1
H13	-0.675	-2.356	3.093	-0.1	0.0	0.5
H14	-1.024	-0.351	0.564	1.5	-1.9	4.4
H15	1.728	0.709	0.822	-0.6	0.4	1.5
H16	0.734	2.995	0.429	-1.0	0.7	1.8
H17	-0.931	2.225	0.336	0.1	1.2	1.1
H18	1.459	1.549	-1.505	-5.0	-2.8	-4.9
H19	-0.928	-0.027	-3.648	3.9	-1.2	-8.6
H20	0.675	0.599	-3.453	-0.3	0.8	7.6

Bond to hydrogen, length, relaxed length, force on H away from its neighbour:
C1–H11 1.087 1.087 0.2
C1–H12 1.086 1.086 -0.1
C1–H13 1.088 1.088 0.5
N4–H14 1.008 1.008 -2.9
C5–H15 1.078 1.078 -0.1
C6–H16 1.078 1.078 0.4
C6–H17 1.080 1.080 0.1
C7–H18 1.080 1.080 -2.5
N9–H19 1.003 1.003 2.7
N9–H20 1.001 1.001 -2.9

## CCCCC(=O)OO

Energy above the relaxed shape: 9.4 kcal/mol

atom	x (Å)	y (Å)	z (Å)	Fx (kcal/mol/Å)	Fy (kcal/mol/Å)	Fz (kcal/mol/Å)
C1	0.910	-0.827	2.352	-128.3	-2.6	-7.5
C2	0.674	-0.025	1.038	5.7	-35.1	37.5
C3	-0.786	0.138	0.714	-3.3	-3.6	-24.7
C4	-0.970	0.929	-0.587	8.9	11.6	0.6
C5	-0.498	0.147	-1.779	32.8	21.6	4.4
O6	-0.609	-1.027	-1.990	-9.4	-8.7	-5.1
O7	0.251	0.958	-2.582	-7.0	-3.9	-3.7
O8	0.737	0.235	-3.745	-7.0	-0.9	11.0
H9	0.402	-1.851	2.274	21.9	28.0	-0.7
H10	0.330	-0.339	3.201	20.4	-8.9	-20.1
H11	1.879	-0.922	2.606	74.6	-7.8	17.8
H12	1.126	0.923	1.182	10.5	24.7	-2.7
H13	1.235	-0.565	0.292	-1.4	0.8	-15.9
H14	-1.293	0.701	1.473	-4.1	4.6	14.9
H15	-1.297	-0.830	0.621	4.8	4.5	0.6
H16	-0.493	1.941	-0.531	-2.1	-23.3	-4.3
H17	-2.000	1.135	-0.792	-20.0	0.6	1.8
H18	0.371	-0.647	-3.521	3.0	-1.8	-4.0

Bond to hydrogen, length, relaxed length, force on H away from its neighbour:
C1–H9 1.146 1.091 -34.7
C1–H10 1.138 1.090 -29.2
C1–H11 1.006 1.088 77.1
C2–H12 1.060 1.094 26.2
C2–H13 1.078 1.093 9.9
C3–H14 1.072 1.091 14.9
C3–H15 1.099 1.091 -6.2
C4–H16 1.120 1.089 -22.2
C4–H17 1.070 1.092 19.0
O8–H18 0.981 0.980 -0.4

## Nc1ccc(/C=C\C=C/CC(=O)O)cc1

Energy above the relaxed shape: 129.0 kcal/mol

atom	x (Å)	y (Å)	z (Å)	Fx (kcal/mol/Å)	Fy (kcal/mol/Å)	Fz (kcal/mol/Å)
N1	1.464	0.178	-5.207	62.9	64.0	-5.5
C2	1.265	-0.265	-3.966	-76.5	-76.5	181.8
C3	1.374	0.567	-2.693	14.1	-19.1	-155.4
C4	1.120	0.205	-1.472	-77.0	-50.5	166.1
C5	0.520	-1.128	-1.146	42.8	68.1	-87.1
C6	0.170	-1.561	0.140	48.8	-157.9	-10.5
C7	-0.471	-1.072	1.133	-4.9	107.0	59.8
C8	-0.697	0.382	1.055	-119.9	40.2	-54.6
C9	-1.426	1.111	1.983	54.8	-11.7	-1.2
C10	-1.397	0.778	3.426	-1.5	-100.8	20.2
C11	-1.389	1.853	4.377	79.0	-0.9	61.4
O12	-1.277	2.994	4.133	-25.8	73.7	-24.9
O13	-0.991	1.430	5.644	-15.6	53.3	51.3
C14	0.407	-1.932	-2.300	-4.6	-126.9	48.7
C15	0.674	-1.684	-3.599	66.1	172.7	-16.5
H16	2.236	0.946	-5.092	-42.8	-41.3	-25.3
H17	1.797	-0.599	-5.740	6.7	-1.5	-21.7
H18	1.629	1.553	-2.866	19.4	47.1	-7.7
H19	1.069	0.931	-0.484	17.9	-35.5	-70.5
H20	0.456	-2.678	0.403	-11.6	41.5	-27.6
H21	-0.568	-1.542	2.091	-3.9	-10.1	1.5
H22	-1.007	0.772	-0.123	33.1	-23.9	77.9
H23	-1.787	2.110	1.856	-3.3	8.0	-18.7
H24	-0.540	0.051	3.782	-32.9	34.2	-22.3
H25	-2.279	0.176	3.718	0.8	-1.7	-7.4
H26	-0.888	2.303	6.300	-12.3	-73.9	-69.1
H27	0.264	-3.193	-2.144	-3.4	84.1	-0.4
H28	0.760	-2.263	-4.423	-10.4	-61.7	-42.4

Bond to hydrogen, length, relaxed length, force on H away from its neighbour:
N1–H16 1.095 1.006 -61.8
N1–H17 0.999 1.007 15.0
C3–H18 1.033 1.082 51.0
C4–H19 1.227 1.080 -78.5
C6–H20 1.183 1.084 -48.1
C7–H21 1.071 1.083 6.1
C8–H22 1.279 1.082 -87.1
C9–H23 1.070 1.081 10.8
C10–H24 1.179 1.090 -51.7
C10–H25 1.107 1.094 -1.7
O13–H26 1.097 0.965 -101.3
C14–H27 1.279 1.083 -82.6
C15–H28 1.011 1.082 69.0